Computed isomers (isolated molecules, 298.15 K)

C11H21BO3 (±0.03 eV):

| isomer | ΔH relative to the lowest isomer listed (eV) |
| --- | --- |
| OB(O)CO[C@H]1CCC[C@H]2CCC[C@H]2C1 | 0.519 |
| CC(=O)C[C@H](C)[C@@H]1CC[C@@H](B(O)O)CC1 | 0.000 |

C6H5FN2O (±0.02 eV):

| isomer | ΔH relative to the lowest isomer listed (eV) |
| --- | --- |
| O/N=C/c1cncc(F)c1 | 1.679 |
| O=Cc1ccc(CF)nn1 | 1.321 |
| CC(=O)c1ccc(F)nn1 | 0.877 |
| CC(=O)c1nccc(F)n1 | 0.000 |

CH5N3O2 (±0.013 eV):

| isomer | ΔH relative to the lowest isomer listed (eV) |
| --- | --- |
| NNC(=O)NO | 0.870 |
| NN(N)C(=O)O | 0.000 |

C10H10FNO (±0.02 eV):

| isomer | ΔH relative to the lowest isomer listed (eV) |
| --- | --- |
| C[C@H]1NC(=O)[C@H]1c1ccc(F)cc1 | 0.740 |
| Cc1ccc([C@H]2C(=O)N[C@@H]2F)cc1 | 0.590 |
| O=C1CC[C@H](c2ccc(F)cc2)N1 | 0.000 |

C7H12O2 (±0.018 eV):

| isomer | ΔH relative to the lowest isomer listed (eV) |
| --- | --- |
| COC[C@H]1[C@H]2[C@@H](OC)[C@@H]12 | 2.894 |
| CC(C)[C@H]1C=CCOO1 | 2.689 |
| COCC1=C[C@H](OC)C1 | 2.122 |
| COC[C@H]1C=C(CO)C1 | 1.741 |
| COC[C@H]1CCC=C1O | 0.393 |
| OCC[C@H]1CCC=C1O | 0.000 |

C10H17BN4O2S (±0.012 eV):

| isomer | ΔH relative to the lowest isomer listed (eV) |
| --- | --- |
| OB(O)[C@H]1CCN[C@H](/C=C/Cn2cnc(S)n2)C1 | 0.202 |
| OB(O)[C@H]1CCN[C@H](/C=C\Cn2cnc(S)n2)C1 | 0.117 |
| OB(O)[C@H]1CCN[C@@H](/C=C/Cn2cnc(S)n2)C1 | 0.078 |
| OB(O)[C@H]1CCN[C@@H](/C=C\Cn2cnc(S)n2)C1 | 0.000 |

C7H12O2Si (±0.02 eV):

| isomer | ΔH relative to the lowest isomer listed (eV) |
| --- | --- |
| CC#C[C@H](C[SiH3])OC(C)=O | 1.990 |
| O=C([SiH3])CCC(=O)C1CC1 | 1.939 |
| COC(=O)[C@H]1C[C@H]1/C=C/[SiH3] | 1.848 |
| COC(=O)[C@H]1CCC=C1[SiH3] | 0.929 |
| C[Si](C)(C)C=C=CC(=O)O | 0.202 |
| C[Si](C)(C)c1ccc(O)o1 | 0.000 |

C8H13OP (±0.02 eV):

| isomer | ΔH relative to the lowest isomer listed (eV) |
| --- | --- |
| C#C[C@H](CC=O)CP(C)C | 1.385 |
| C=C(C)C(=C=O)CP(C)C | 0.587 |
| C[C@H](c1ccoc1)P(C)C | 0.000 |